# Effects of one substituent (computed, gas phase, 298.15 K, ±0.02 eV)

## Bond dissociation enthalpy

{"substituent": "H", "molecule": "Sc1ccccc1", "product": "Sc1[c]cccc1 + [H]", "bond_dissociation_enthalpy_ev": 4.891}
{"substituent": "aminomethyl", "molecule": "NCc1cccc(S)c1", "product": "NCc1cc[c]c(S)c1 + [H]", "bond_dissociation_enthalpy_ev": 4.899}
{"substituent": "carbamoyl", "molecule": "NC(=O)c1cccc(S)c1", "product": "NC(=O)c1cc[c]c(S)c1 + [H]", "bond_dissociation_enthalpy_ev": 4.902}
{"substituent": "isopropyl", "molecule": "CC(C)c1cccc(S)c1", "product": "CC(C)c1cc[c]c(S)c1 + [H]", "bond_dissociation_enthalpy_ev": 4.903}
{"substituent": "ethyl", "molecule": "CCc1cccc(S)c1", "product": "CCc1cc[c]c(S)c1 + [H]", "bond_dissociation_enthalpy_ev": 4.904}
{"substituent": "methyl", "molecule": "Cc1cccc(S)c1", "product": "Cc1cc[c]c(S)c1 + [H]", "bond_dissociation_enthalpy_ev": 4.905}
{"substituent": "tert-butyl", "molecule": "CC(C)(C)c1cccc(S)c1", "product": "CC(C)(C)c1cc[c]c(S)c1 + [H]", "bond_dissociation_enthalpy_ev": 4.906}
{"substituent": "benzyl", "molecule": "Sc1cccc(Cc2ccccc2)c1", "product": "Sc1[c]ccc(Cc2ccccc2)c1 + [H]", "bond_dissociation_enthalpy_ev": 4.906}
{"substituent": "vinyl", "molecule": "C=Cc1cccc(S)c1", "product": "C=Cc1cc[c]c(S)c1 + [H]", "bond_dissociation_enthalpy_ev": 4.907}
{"substituent": "phenyl", "molecule": "Sc1cccc(-c2ccccc2)c1", "product": "Sc1[c]ccc(-c2ccccc2)c1 + [H]", "bond_dissociation_enthalpy_ev": 4.907}
{"substituent": "ethynyl", "molecule": "C#Cc1cccc(S)c1", "product": "C#Cc1cc[c]c(S)c1 + [H]", "bond_dissociation_enthalpy_ev": 4.909}
{"substituent": "acetyl", "molecule": "CC(=O)c1cccc(S)c1", "product": "CC(=O)c1cc[c]c(S)c1 + [H]", "bond_dissociation_enthalpy_ev": 4.911}
{"substituent": "cyclopropyl", "molecule": "Sc1cccc(C2CC2)c1", "product": "Sc1[c]ccc(C2CC2)c1 + [H]", "bond_dissociation_enthalpy_ev": 4.911}
{"substituent": "formyl", "molecule": "O=Cc1cccc(S)c1", "product": "O=Cc1cc[c]c(S)c1 + [H]", "bond_dissociation_enthalpy_ev": 4.913}
{"substituent": "trifluoromethyl", "molecule": "FC(F)(F)c1cccc(S)c1", "product": "FC(F)(F)c1cc[c]c(S)c1 + [H]", "bond_dissociation_enthalpy_ev": 4.913}
{"substituent": "cyano", "molecule": "N#Cc1cccc(S)c1", "product": "N#Cc1cc[c]c(S)c1 + [H]", "bond_dissociation_enthalpy_ev": 4.914}
{"substituent": "methylsulfonyl", "molecule": "CS(=O)(=O)c1cccc(S)c1", "product": "CS(=O)(=O)c1cc[c]c(S)c1 + [H]", "bond_dissociation_enthalpy_ev": 4.914}
{"substituent": "methoxycarbonyl", "molecule": "COC(=O)c1cccc(S)c1", "product": "COC(=O)c1cc[c]c(S)c1 + [H]", "bond_dissociation_enthalpy_ev": 4.920}
{"substituent": "carboxy", "molecule": "O=C(O)c1cccc(S)c1", "product": "O=C(O)c1cc[c]c(S)c1 + [H]", "bond_dissociation_enthalpy_ev": 4.921}
{"substituent": "bromo", "molecule": "Sc1cccc(Br)c1", "product": "Sc1[c]ccc(Br)c1 + [H]", "bond_dissociation_enthalpy_ev": 4.924}
{"substituent": "mercapto", "molecule": "Sc1cccc(S)c1", "product": "Sc1[c]ccc(S)c1 + [H]", "bond_dissociation_enthalpy_ev": 4.925}
{"substituent": "nitro", "molecule": "O=[N+]([O-])c1cccc(S)c1", "product": "O=[N+]([O-])c1cc[c]c(S)c1 + [H]", "bond_dissociation_enthalpy_ev": 4.925}
{"substituent": "acetoxy", "molecule": "CC(=O)Oc1cccc(S)c1", "product": "CC(=O)Oc1cc[c]c(S)c1 + [H]", "bond_dissociation_enthalpy_ev": 4.926}
{"substituent": "chloro", "molecule": "Sc1cccc(Cl)c1", "product": "Sc1[c]ccc(Cl)c1 + [H]", "bond_dissociation_enthalpy_ev": 4.926}
{"substituent": "hydroxymethyl", "molecule": "OCc1cccc(S)c1", "product": "OCc1cc[c]c(S)c1 + [H]", "bond_dissociation_enthalpy_ev": 4.927}
{"substituent": "fluoro", "molecule": "Fc1cccc(S)c1", "product": "Fc1cc[c]c(S)c1 + [H]", "bond_dissociation_enthalpy_ev": 4.935}
{"substituent": "methoxy", "molecule": "COc1cccc(S)c1", "product": "COc1cc[c]c(S)c1 + [H]", "bond_dissociation_enthalpy_ev": 4.938}
{"substituent": "amino", "molecule": "Nc1cccc(S)c1", "product": "Nc1cc[c]c(S)c1 + [H]", "bond_dissociation_enthalpy_ev": 4.939}
{"substituent": "hydroxy", "molecule": "Oc1cccc(S)c1", "product": "Oc1cc[c]c(S)c1 + [H]", "bond_dissociation_enthalpy_ev": 4.942}
{"substituent": "dimethylamino", "molecule": "CN(C)c1cccc(S)c1", "product": "CN(C)c1cc[c]c(S)c1 + [H]", "bond_dissociation_enthalpy_ev": 4.943}
{"substituent": "acetamido", "molecule": "CC(=O)Nc1cccc(S)c1", "product": "CC(=O)Nc1cc[c]c(S)c1 + [H]", "bond_dissociation_enthalpy_ev": 4.945}
{"substituent": "methylthio", "molecule": "CSc1cccc(S)c1", "product": "CSc1cc[c]c(S)c1 + [H]", "bond_dissociation_enthalpy_ev": 4.947}

{"substituent": "methylthio", "molecule": "CSC(O)C(=O)OCF", "product": "CSC([O])C(=O)OCF + [H]", "bond_dissociation_enthalpy_ev": 4.568}
{"substituent": "mercapto", "molecule": "O=C(OCF)C(O)S", "product": "[O]C(S)C(=O)OCF + [H]", "bond_dissociation_enthalpy_ev": 4.630}
{"substituent": "hydroxy", "molecule": "O=C(OCF)C(O)O", "product": "[O]C(O)C(=O)OCF + [H]", "bond_dissociation_enthalpy_ev": 4.656}
{"substituent": "acetoxy", "molecule": "CC(=O)OC(O)C(=O)OCF", "product": "CC(=O)OC([O])C(=O)OCF + [H]", "bond_dissociation_enthalpy_ev": 4.709}
{"substituent": "tert-butyl", "molecule": "CC(C)(C)C(O)C(=O)OCF", "product": "CC(C)(C)C([O])C(=O)OCF + [H]", "bond_dissociation_enthalpy_ev": 4.716}
{"substituent": "acetyl", "molecule": "CC(=O)C(O)C(=O)OCF", "product": "CC(=O)C([O])C(=O)OCF + [H]", "bond_dissociation_enthalpy_ev": 4.717}
{"substituent": "amino", "molecule": "NC(O)C(=O)OCF", "product": "NC([O])C(=O)OCF + [H]", "bond_dissociation_enthalpy_ev": 4.719}
{"substituent": "fluoro", "molecule": "O=C(OCF)C(O)F", "product": "[O]C(F)C(=O)OCF + [H]", "bond_dissociation_enthalpy_ev": 4.725}
{"substituent": "methoxy", "molecule": "COC(O)C(=O)OCF", "product": "COC([O])C(=O)OCF + [H]", "bond_dissociation_enthalpy_ev": 4.728}
{"substituent": "aminomethyl", "molecule": "NCC(O)C(=O)OCF", "product": "NCC([O])C(=O)OCF + [H]", "bond_dissociation_enthalpy_ev": 4.732}
{"substituent": "H", "molecule": "O=C(CO)OCF", "product": "[O]CC(=O)OCF + [H]", "bond_dissociation_enthalpy_ev": 4.751}
{"substituent": "acetamido", "molecule": "CC(=O)NC(O)C(=O)OCF", "product": "CC(=O)NC([O])C(=O)OCF + [H]", "bond_dissociation_enthalpy_ev": 4.757}
{"substituent": "formyl", "molecule": "O=CC(O)C(=O)OCF", "product": "[O]C(C=O)C(=O)OCF + [H]", "bond_dissociation_enthalpy_ev": 4.758}
{"substituent": "carbamoyl", "molecule": "NC(=O)C(O)C(=O)OCF", "product": "NC(=O)C([O])C(=O)OCF + [H]", "bond_dissociation_enthalpy_ev": 4.762}
{"substituent": "ethyl", "molecule": "CCC(O)C(=O)OCF", "product": "CCC([O])C(=O)OCF + [H]", "bond_dissociation_enthalpy_ev": 4.772}
{"substituent": "isopropyl", "molecule": "CC(C)C(O)C(=O)OCF", "product": "CC(C)C([O])C(=O)OCF + [H]", "bond_dissociation_enthalpy_ev": 4.777}
{"substituent": "methyl", "molecule": "CC(O)C(=O)OCF", "product": "CC([O])C(=O)OCF + [H]", "bond_dissociation_enthalpy_ev": 4.777}
{"substituent": "phenyl", "molecule": "O=C(OCF)C(O)c1ccccc1", "product": "[O]C(C(=O)OCF)c1ccccc1 + [H]", "bond_dissociation_enthalpy_ev": 4.778}
{"substituent": "dimethylamino", "molecule": "CN(C)C(O)C(=O)OCF", "product": "CN(C)C([O])C(=O)OCF + [H]", "bond_dissociation_enthalpy_ev": 4.781}
{"substituent": "benzyl", "molecule": "O=C(OCF)C(O)Cc1ccccc1", "product": "[O]C(Cc1ccccc1)C(=O)OCF + [H]", "bond_dissociation_enthalpy_ev": 4.784}
{"substituent": "cyclopropyl", "molecule": "O=C(OCF)C(O)C1CC1", "product": "[O]C(C(=O)OCF)C1CC1 + [H]", "bond_dissociation_enthalpy_ev": 4.785}
{"substituent": "vinyl", "molecule": "C=CC(O)C(=O)OCF", "product": "C=CC([O])C(=O)OCF + [H]", "bond_dissociation_enthalpy_ev": 4.809}
{"substituent": "ethynyl", "molecule": "C#CC(O)C(=O)OCF", "product": "C#CC([O])C(=O)OCF + [H]", "bond_dissociation_enthalpy_ev": 4.821}
{"substituent": "bromo", "molecule": "O=C(OCF)C(O)Br", "product": "[O]C(Br)C(=O)OCF + [H]", "bond_dissociation_enthalpy_ev": 4.821}
{"substituent": "chloro", "molecule": "O=C(OCF)C(O)Cl", "product": "[O]C(Cl)C(=O)OCF + [H]", "bond_dissociation_enthalpy_ev": 4.824}
{"substituent": "methoxycarbonyl", "molecule": "COC(=O)C(O)C(=O)OCF", "product": "COC(=O)C([O])C(=O)OCF + [H]", "bond_dissociation_enthalpy_ev": 4.831}
{"substituent": "nitro", "molecule": "O=C(OCF)C(O)[N+](=O)[O-]", "product": "[O]C(C(=O)OCF)[N+](=O)[O-] + [H]", "bond_dissociation_enthalpy_ev": 4.833}
{"substituent": "hydroxymethyl", "molecule": "O=C(OCF)C(O)CO", "product": "[O]C(CO)C(=O)OCF + [H]", "bond_dissociation_enthalpy_ev": 4.835}
{"substituent": "cyano", "molecule": "N#CC(O)C(=O)OCF", "product": "N#CC([O])C(=O)OCF + [H]", "bond_dissociation_enthalpy_ev": 4.867}
{"substituent": "carboxy", "molecule": "O=C(O)C(O)C(=O)OCF", "product": "[O]C(C(=O)O)C(=O)OCF + [H]", "bond_dissociation_enthalpy_ev": 4.872}
{"substituent": "trifluoromethyl", "molecule": "O=C(OCF)C(O)C(F)(F)F", "product": "[O]C(C(=O)OCF)C(F)(F)F + [H]", "bond_dissociation_enthalpy_ev": 4.875}

## Proton affinity

{"substituent": "nitro", "molecule": "O=[N+]([O-])c1cc(O)n[nH]1", "product": "O=[N+]([O-])c1cc(O)[nH+][nH]1", "proton_affinity_ev": 8.588}
{"substituent": "cyano", "molecule": "N#Cc1cc(O)n[nH]1", "product": "N#Cc1cc(O)[nH+][nH]1", "proton_affinity_ev": 8.649}
{"substituent": "trifluoromethyl", "molecule": "Oc1cc(C(F)(F)F)[nH]n1", "product": "Oc1cc(C(F)(F)F)[nH][nH+]1", "proton_affinity_ev": 8.848}
{"substituent": "formyl", "molecule": "O=Cc1cc(O)n[nH]1", "product": "O=Cc1cc(O)[nH+][nH]1", "proton_affinity_ev": 8.945}
{"substituent": "carboxy", "molecule": "O=C(O)c1cc(O)n[nH]1", "product": "O=C(O)c1cc(O)[nH+][nH]1", "proton_affinity_ev": 9.024}
{"substituent": "bromo", "molecule": "Oc1cc(Br)[nH]n1", "product": "Oc1cc(Br)[nH][nH+]1", "proton_affinity_ev": 9.110}
{"substituent": "mercapto", "molecule": "Oc1cc(S)[nH]n1", "product": "Oc1cc(S)[nH][nH+]1", "proton_affinity_ev": 9.226}
{"substituent": "H", "molecule": "Oc1cc[nH]n1", "product": "Oc1cc[nH][nH+]1", "proton_affinity_ev": 9.249}
{"substituent": "dihydroxyboryl", "molecule": "OB(O)c1cc(O)n[nH]1", "product": "OB(O)c1cc(O)[nH+][nH]1", "proton_affinity_ev": 9.426}
{"substituent": "methylthio", "molecule": "CSc1cc(O)n[nH]1", "product": "CSc1cc(O)[nH+][nH]1", "proton_affinity_ev": 9.455}
{"substituent": "isopropyl", "molecule": "CC(C)c1cc(O)n[nH]1", "product": "CC(C)c1cc(O)[nH+][nH]1", "proton_affinity_ev": 9.562}
{"substituent": "cyclopropyl", "molecule": "Oc1cc(C2CC2)[nH]n1", "product": "Oc1cc(C2CC2)[nH][nH+]1", "proton_affinity_ev": 9.585}
{"substituent": "tert-butyl", "molecule": "CC(C)(C)c1cc(O)n[nH]1", "product": "CC(C)(C)c1cc(O)[nH+][nH]1", "proton_affinity_ev": 9.596}
{"substituent": "benzyl", "molecule": "Oc1cc(Cc2ccccc2)[nH]n1", "product": "Oc1cc(Cc2ccccc2)[nH][nH+]1", "proton_affinity_ev": 9.644}
{"substituent": "aminomethyl", "molecule": "NCc1cc(O)n[nH]1", "product": "NCc1cc(O)[nH+][nH]1", "proton_affinity_ev": 9.652}